**Electron affinities of radicals, calculated (isolated molecules, 298.15 K, ±2 kJ/mol)**

{"radical": "O=C(O)N1CC[N]CC1", "anion": "O=C(O)N1CC[N-]CC1", "electron_affinity_kj_per_mol": 117.6}
{"radical": "CC[N]c1ccccc1", "anion": "CC[N-]c1ccccc1", "electron_affinity_kj_per_mol": 158.4}
{"radical": "O=C[C](O)Cl", "anion": "O=C[C-](O)Cl", "electron_affinity_kj_per_mol": 165.6}
{"radical": "[O]C(=O)N1CCNCC1", "anion": "O=C([O-])N1CCNCC1", "electron_affinity_kj_per_mol": 325.1}
{"radical": "NCC=CCP([O])(=O)O", "anion": "NCC=CCP(=O)([O-])O", "electron_affinity_kj_per_mol": 389.8}